Computed positions (Å), relaxed molecules. Atoms in the order of the SMILES, hydrogens last

CC#C/C=C/C=C/C=C/CCl:

Bonds of each atom but hydrogen, with their lengths:
C1: C2 1.458, H12 1.089, H13 1.088, H14 1.088
C2: C1 1.458, C3 1.210
C3: C2 1.210, C4 1.420
C4: C3 1.420, C5 1.349, H15 1.085
C5: C4 1.349, C6 1.440, H16 1.083
C6: C5 1.440, C7 1.348, H17 1.086
C7: C6 1.348, C8 1.445, H18 1.085
C8: C7 1.445, C9 1.342, H19 1.086
C9: C8 1.342, C10 1.483, H20 1.083
C10: C9 1.483, Cl11 1.800, H21 1.085, H22 1.086
Cl11: C10 1.800

Double bonds: C4=C5, C6=C7, C8=C9
Triple bond: C2#C3

C1: at (1.166, 1.816, -5.588)
C2: at (0.627, 1.179, -4.392)
C3: at (0.188, 0.656, -3.393)
C4: at (-0.350, 0.030, -2.238)
C5: at (0.121, 0.227, -0.989)
C6: at (-0.439, -0.416, 0.172)
C7: at (0.027, -0.234, 1.424)
C8: at (-0.540, -0.879, 2.586)
C9: at (-0.072, -0.715, 3.833)
C10: at (-0.658, -1.402, 5.010)
Cl11: at (-1.342, -0.208, 6.171)
H12: at (0.510, 2.616, -5.928)
H13: at (1.267, 1.095, -6.397)
H14: at (2.146, 2.243, -5.387)
H15: at (-1.188, -0.643, -2.386)
H16: at (0.958, 0.898, -0.840)
H17: at (-1.283, -1.081, 0.014)
H18: at (0.872, 0.428, 1.584)
H19: at (-1.391, -1.533, 2.422)
H20: at (0.768, -0.056, 4.017)
H21: at (-1.470, -2.064, 4.726)
H22: at (0.085, -1.958, 5.575)

N[C@](O)(F)C[N+](=O)[O-]:

Bonds of each atom but hydrogen, with their lengths:
N1: C2 1.413, H9 1.010, H10 1.009
C2: N1 1.413, O3 1.362, F4 1.407, C5 1.527
O3: C2 1.362, H11 0.967
F4: C2 1.407
C5: C2 1.527, N6 1.491, H12 1.083, H13 1.086
N6: C5 1.491, O7 1.214, O8 1.228
O7: N6 1.214
O8: N6 1.228

Double bond: N6=O7

N1: at (0.314, -1.331, -1.325)
C2: at (-0.169, -0.647, -0.187)
O3: at (0.081, -1.418, 0.907)
F4: at (-1.553, -0.413, -0.277)
C5: at (0.459, 0.744, -0.136)
N6: at (-0.150, 1.570, 0.946)
O7: at (-0.508, 2.697, 0.670)
O8: at (-0.227, 1.058, 2.060)
H9: at (0.152, -2.321, -1.212)
H10: at (-0.149, -1.006, -2.161)
H11: at (-0.068, -0.866, 1.687)
H12: at (0.300, 1.279, -1.064)
H13: at (1.517, 0.654, 0.090)